Isomers of C12H13NO, calculated (gas phase, 298.15 K, ±3 kJ/mol):

{"isomer": "COc1ccc(N2C=CC=CC2)cc1", "enthalpy_above_the_lowest_of_these_kj_per_mol": 136}
{"isomer": "CCc1nc(Cc2ccccc2)co1", "enthalpy_above_the_lowest_of_these_kj_per_mol": 0}